Calculated proton affinities (isolated molecules, 298.15 K, machine-learned potential, ±0.02 eV)

**O=CN1CCC(S)CC1=O**

ion formed	atom	proton affinity (eV)
O=CN1CCC(S)CC1=[OH+]	O	9.006
O=C1CC(S)CCN1C=[OH+]	O	8.900
O=CN1CCC([SH2+])CC1=O	S	7.860

**O=CN1CCC(c2ccccc2)CC1=O**

ion formed	atom	proton affinity (eV)
O=CN1CCC(c2ccccc2)CC1=[OH+]	O	9.122
O=C1CC(c2ccccc2)CCN1C=[OH+]	O	9.050

**O=CN1CCCCC1=O**

ion formed	atom	proton affinity (eV)
O=CN1CCCCC1=[OH+]	O	8.963
O=C1CCCCN1C=[OH+]	O	8.948

**C#CC1CC(=O)N(Br)C1**

ion formed	atom	proton affinity (eV)
C#CC1CC(=[OH+])N(Br)C1	O	9.030

**C#CC1CC(=O)N(C#C)C1**

ion formed	atom	proton affinity (eV)
C#CC1CC(=[OH+])N(C#C)C1	O	9.009

**C#CC1CC(=O)N(C(C)=O)C1**

ion formed	atom	proton affinity (eV)
C#CC1CC(=O)N(C(C)=[OH+])C1	O	9.158
C#CC1CC(=[OH+])N(C(C)=O)C1	O	9.115